Bond strengths, computed (gas phase, 298.15 K, some bonds left out, ±0.5 kcal/mol)

**CSN1CCN(N)CC1**

bond: radicals formed; bond dissociation enthalpy (kcal/mol)
C-S: methyl radical ([CH3]) + NN1CCN([S])CC1; 57.1
N-S: C[S] + NN1CC[N]CC1; 61.3
N-N: CSN1CC[N]CC1 + amino radical ([NH2]); 63.4
N-H: CSN1CCN([NH])CC1 + hydrogen atom ([H]); 80.8
C-H: CSN1[CH]CN(N)CC1 + hydrogen atom ([H]); 92.4
C-H: [CH2]SN1CCN(N)CC1 + hydrogen atom ([H]); 93.0
C-H: CSN1C[CH]N(N)CC1 + hydrogen atom ([H]); 94.1

**NC(=O)c1nc2ccc(-c3ccccc3)cc2[nH]1**

C-N: amino radical ([NH2]) + O=[C]c1nc2ccc(-c3ccccc3)cc2[nH]1; 106.5
N-H: NC(=O)C1=Nc2ccc(-c3ccccc3)cc2[N]1 + hydrogen atom ([H]); 106.6
C-C: N[C]=O + [c]1nc2ccc(-c3ccccc3)cc2[nH]1; 110.3
C-H: NC(=O)c1nc2ccc(-c3[c]cccc3)cc2[nH]1 + hydrogen atom ([H]); 112.4
C-H: NC(=O)c1nc2ccc(-c3c[c]ccc3)cc2[nH]1 + hydrogen atom ([H]); 112.6
C-H: NC(=O)c1nc2c[c]c(-c3ccccc3)cc2[nH]1 + hydrogen atom ([H]); 112.9
C-H: NC(=O)c1nc2ccc(-c3cc[c]cc3)cc2[nH]1 + hydrogen atom ([H]); 113.0
C-H: NC(=O)c1nc2ccc(-c3ccccc3)[c]c2[nH]1 + hydrogen atom ([H]); 113.9
C-H: NC(=O)c1nc2[c]cc(-c3ccccc3)cc2[nH]1 + hydrogen atom ([H]); 114.5
N-H: [NH]C(=O)c1nc2ccc(-c3ccccc3)cc2[nH]1 + hydrogen atom ([H]); 116.2
C-C: NC(=O)c1nc2cc[c]cc2[nH]1 + phenyl radical ([c]1ccccc1); 118.4

**O=CCC(=O)SCC(F)(F)F**

C-C: [CH2]C=O + O=[C]SCC(F)(F)F; 74.4
C-S: O=[C]CC=O + FC(F)(F)C[S]; 75.7
C-C: formyl radical ([CH]=O) + [CH2]C(=O)SCC(F)(F)F; 76.4
C-S: O=CCC(=O)[S] + [CH2]C(F)(F)F; 78.0
C-H: O=C[CH]C(=O)SCC(F)(F)F + hydrogen atom ([H]); 90.6
C-H: O=[C]CC(=O)SCC(F)(F)F + hydrogen atom ([H]); 91.2
C-C: [CH2]SC(=O)CC=O + F[C](F)F; 92.0
C-H: O=CCC(=O)S[CH]C(F)(F)F + hydrogen atom ([H]); 97.3
C-F: O=CCC(=O)SC[C](F)F + fluorine atom ([F]); 125.8

**CC(=O)OOCC#N**

O-O: CC([O])=O + N#CC[O]; 36.8
C-O: CC(=O)O[O] + [CH2]C#N; 63.5
C-O: acetyl radical (C[C]=O) + N#CCO[O]; 80.4
C-H: [CH2]C(=O)OOCC#N + hydrogen atom ([H]); 99.0

**OCCCc1cscn1**

C-C: [CH2]CO + [CH2]c1cscn1; 81.3
C-C: [CH2]O + [CH2]Cc1cscn1; 89.6
C-H: OCC[CH]c1cscn1 + hydrogen atom ([H]); 89.8
C-H: O[CH]CCc1cscn1 + hydrogen atom ([H]); 93.8
C-O: hydroxyl radical ([OH]) + [CH2]CCc1cscn1; 96.5
C-H: OC[CH]Cc1cscn1 + hydrogen atom ([H]); 99.7
O-H: [O]CCCc1cscn1 + hydrogen atom ([H]); 106.5
C-C: [CH2]CCO + [c]1cscn1; 109.2
C-H: OCCCc1cs[c]n1 + hydrogen atom ([H]); 112.3
C-H: OCCCc1[c]scn1 + hydrogen atom ([H]); 119.0

**C#CCCC(=O)N(C)C**

C-C: C#C[CH2] + [CH2]C(=O)N(C)C; 76.2
C-C: C#CC[CH2] + CN(C)[C]=O; 86.3
C-N: C#CCCC(=O)[N]C + methyl radical ([CH3]); 88.9
C-H: C#C[CH]CC(=O)N(C)C + hydrogen atom ([H]); 89.8
C-N: C#CCC[C]=O + C[N]C; 90.9
C-H: C#CCCC(=O)N([CH2])C + hydrogen atom ([H]); 91.9
C-H: C#CC[CH]C(=O)N(C)C + hydrogen atom ([H]); 95.8
C-C: [C]#C + [CH2]CC(=O)N(C)C; 125.7
C-H: [C]#CCCC(=O)N(C)C + hydrogen atom ([H]); 133.1

**C#CC1CCCCC1C(=O)OC**

C-O: C#CC1CCCCC1C([O])=O + methyl radical ([CH3]); 87.7
C-H: C#C[C]1CCCCC1C(=O)OC + hydrogen atom ([H]); 88.5
C-H: C#CC1CCCC[C]1C(=O)OC + hydrogen atom ([H]); 92.4
C-C: C#CC1[CH]CCCC1 + CO[C]=O; 93.3
C-H: C#CC1CC[CH]CC1C(=O)OC + hydrogen atom ([H]); 99.3
C-H: C#CC1C[CH]CCC1C(=O)OC + hydrogen atom ([H]); 99.3
C-H: C#CC1CCCCC1C(=O)O[CH2] + hydrogen atom ([H]); 99.5
C-H: C#CC1[CH]CCCC1C(=O)OC + hydrogen atom ([H]); 100.0
C-H: C#CC1CCC[CH]C1C(=O)OC + hydrogen atom ([H]); 100.3
C-O: C#CC1CCCCC1[C]=O + methoxy radical (C[O]); 100.4
C-C: [C]#C + COC(=O)C1[CH]CCCC1; 124.7
C-H: [C]#CC1CCCCC1C(=O)OC + hydrogen atom ([H]); 133.1